**Computed proton affinities (isolated molecules, 298.15 K, machine-learned potential, ±2 kJ/mol)**

ONC1CCCCC1:

{"ion_formed": "O[NH2+]C1CCCCC1", "atom": "N", "proton_affinity_kj_per_mol": 899}
{"ion_formed": "[OH2+]NC1CCCCC1", "atom": "O", "proton_affinity_kj_per_mol": 773}

CCC#CCC(C)=O:

{"ion_formed": "CCC#CCC(C)=[OH+]", "atom": "O", "proton_affinity_kj_per_mol": 851}

COP(=O)(OC)OCCC(C)=O:

{"ion_formed": "COP(=[OH+])(OC)OCCC(C)=O", "atom": "O", "proton_affinity_kj_per_mol": 939}

CC(=O)OCC(=O)CC(O)[SiH3]:

{"ion_formed": "CC(=[OH+])OCC(=O)CC(O)[SiH3]", "atom": "O", "proton_affinity_kj_per_mol": 854}

NC(=O)CNC(=O)NCC(N)=O:

{"ion_formed": "NC(=O)CNC(=[OH+])NCC(N)=O", "atom": "O", "proton_affinity_kj_per_mol": 966}

C=C(C)CNC(=O)CBr:

{"ion_formed": "C=C(C)CNC(=[OH+])CBr", "atom": "O", "proton_affinity_kj_per_mol": 874}